Calculated bond strengths (isolated molecules, 298.15 K, from a machine-learned potential, ±0.4 kcal/mol):

NN1CCCCC1=O:

{"bond": "N-N", "radicals_formed": "amino radical, [NH2] + O=C1CCCC[N]1", "bond_dissociation_enthalpy_kcal_per_mol": 75.3}
{"bond": "N-H", "radicals_formed": "[NH]N1CCCCC1=O + hydrogen atom, [H]", "bond_dissociation_enthalpy_kcal_per_mol": 82.8}
{"bond": "C-H", "radicals_formed": "NN1[CH]CCCC1=O + hydrogen atom, [H]", "bond_dissociation_enthalpy_kcal_per_mol": 91.4}
{"bond": "C-H", "radicals_formed": "NN1C[CH]CCC1=O + hydrogen atom, [H]", "bond_dissociation_enthalpy_kcal_per_mol": 99.6}
{"bond": "C-H", "radicals_formed": "NN1CC[CH]CC1=O + hydrogen atom, [H]", "bond_dissociation_enthalpy_kcal_per_mol": 99.1}
{"bond": "C-H", "radicals_formed": "NN1CCC[CH]C1=O + hydrogen atom, [H]", "bond_dissociation_enthalpy_kcal_per_mol": 93.8}

SC1NC1(S)Br:

{"bond": "C-S", "radicals_formed": "sulfanyl radical, [SH] + SC1(Br)[CH]N1", "bond_dissociation_enthalpy_kcal_per_mol": 79.3}
{"bond": "C-S", "radicals_formed": "SC1N[C]1Br + sulfanyl radical, [SH]", "bond_dissociation_enthalpy_kcal_per_mol": 75.0}
{"bond": "C-Br", "radicals_formed": "S[C]1NC1S + bromine atom, [Br]", "bond_dissociation_enthalpy_kcal_per_mol": 66.7}
{"bond": "S-H", "radicals_formed": "[S]C1NC1(S)Br + hydrogen atom, [H]", "bond_dissociation_enthalpy_kcal_per_mol": 85.7}
{"bond": "C-H", "radicals_formed": "S[C]1NC1(S)Br + hydrogen atom, [H]", "bond_dissociation_enthalpy_kcal_per_mol": 99.7}
{"bond": "N-H", "radicals_formed": "SC1[N]C1(S)Br + hydrogen atom, [H]", "bond_dissociation_enthalpy_kcal_per_mol": 95.5}
{"bond": "S-H", "radicals_formed": "[S]C1(Br)NC1S + hydrogen atom, [H]", "bond_dissociation_enthalpy_kcal_per_mol": 85.0}